## Calculated conformers of C=C[C@@H](C[C@H](C=C)[Si](C)(C)C)[S@@](C)=O (gas phase, atoms numbered as in the SMILES, hydrogens last, from a machine-learned potential, ±0.004 eV)

conformer	shape	relative energy (eV)
1	C1-C2-C3-C4 122°; C2-C3-C4-C5 -67°; C3-C4-C5-C6 -60°; C4-C5-C6-C7 133°; C4-C5-Si8-C9 -169°	0.000
2	C1-C2-C3-C4 -35°; C2-C3-C4-C5 -72°; C3-C4-C5-C6 -68°; C4-C5-C6-C7 -20°; C4-C5-Si8-C9 -63°	0.056
3	C1-C2-C3-C4 123°; C2-C3-C4-C5 63°; C3-C4-C5-C6 -76°; C4-C5-C6-C7 141°; C4-C5-Si8-C9 -47°	0.071
4	C1-C2-C3-C4 152°; C2-C3-C4-C5 -70°; C3-C4-C5-C6 -64°; C4-C5-C6-C7 129°; C4-C5-Si8-C9 -175°	0.082
5	C1-C2-C3-C4 121°; C2-C3-C4-C5 -68°; C3-C4-C5-C6 -66°; C4-C5-C6-C7 129°; C4-C5-Si8-C9 -180°	0.085